# Conformers of O=[N+]([O-])[C@H]1CC[C@@H](O)C[C@@H]1[N+](=O)[O-], calculated (gas phase, atoms numbered as in the SMILES, hydrogens last, ±0.4 kJ/mol)

conformer	shape	ΔE (kJ/mol)
1	O1-N2-C4-C5 -102°; C6-C7-O8-H20 -174°; C9-C10-N11-O12 -101°; N2 on C4 equatorial; O8 on C7 axial; N11 on C10 equatorial	0.00
2	O1-N2-C4-C5 -152°; C6-C7-O8-H20 -63°; C9-C10-N11-O12 30°; N2 on C4 axial; O8 on C7 equatorial; N11 on C10 axial	11.31
3	O1-N2-C4-C5 -152°; C6-C7-O8-H20 58°; C9-C10-N11-O12 -154°; N2 on C4 axial; O8 on C7 equatorial; N11 on C10 axial	13.09
4	O1-N2-C4-C5 -150°; C6-C7-O8-H20 -173°; C9-C10-N11-O12 -93°	25.46
5	O1-N2-C4-C5 -88°; C6-C7-O8-H20 -170°; C9-C10-N11-O12 -152°	27.94